Calculated positions (Å) and forces (eV/Å, ±0.009), one bond to hydrogen stretched or pressed. Atoms in the order of the SMILES, hydrogens last

molecule          bond    relaxed length (Å)  length (Å)  force on H, away from its neighbour (eV/Å)  energy above the relaxed shape (eV)
C=CC/C=C\OCB(O)O  C7–H18  1.093               1.005       3.638                                       0.146

C=CC/C=C\OCB(O)O

21
positions, forces
C 0.502 0.437 2.469 0.012 0.021 -0.028
C 0.883 1.396 1.625 0.012 -0.034 0.037
C -0.060 2.220 0.796 0.024 0.028 -0.015
C 0.262 2.165 -0.675 -0.011 -0.007 0.005
C 0.091 1.062 -1.404 -0.001 -0.012 0.000
O -0.388 -0.073 -0.836 0.022 0.078 0.073
C -0.493 -1.221 -1.683 2.859 -0.281 1.879
B -0.502 -2.491 -0.739 0.070 0.005 0.015
O -0.212 -2.371 0.579 -0.005 -0.021 0.018
O -0.786 -3.704 -1.280 -0.004 0.000 -0.013
H -0.546 0.198 2.605 0.000 0.002 0.003
H 1.220 -0.122 3.051 -0.002 0.002 0.000
H 1.940 1.613 1.508 -0.016 -0.002 0.000
H -0.013 3.258 1.130 -0.004 -0.009 -0.003
H -1.079 1.870 0.971 -0.019 -0.007 0.001
H 0.656 3.036 -1.176 0.002 0.011 -0.002
H 0.324 1.007 -2.461 0.002 0.002 0.007
H -1.320 -1.160 -2.251 -3.008 0.249 -2.031
H 0.365 -1.267 -2.362 0.064 -0.032 0.046
H -0.031 -1.452 0.809 0.004 0.016 -0.002
H -0.739 -4.406 -0.628 -0.003 -0.011 0.009